Acidities of O=c1ccn(S)cc1 (computed, isolated molecules, 298.15 K, ±0.5 kcal/mol)

| ion formed | atom | deprotonation enthalpy (kcal/mol) |
| --- | --- | --- |
| O=c1ccn([S-])cc1 | S | 321.4 |